A distorted molecule: calculated positions (Å), relaxed positions (Å), forces (eV/Å, ±0.009) and work on the way back, half of force times distance (eV); atoms in the order of the SMILES, hydrogens last

N[C@@H](Cc1ccccc1)c1ccncc1:

{"atoms": ["N", "C", "C", "C", "C", "C", "C", "C", "C", "C", "C", "C", "N", "C", "C", "H", "H", "H", "H", "H", "H", "H", "H", "H", "H", "H", "H", "H", "H"],
 "positions": [[-0.94, 1.52, -0.08], [-0.81, 0.07, 0.05], [0.66, -0.27, 0.35], [1.56, 0.11, -0.79], [1.67, -0.71, -1.92], [2.46, -0.35, -3.0], [3.17, 0.85, -2.97], [3.07, 1.68, -1.85], [2.28, 1.31, -0.77], [-1.68, -0.42, 1.18], [-2.27, -1.69, 1.12], [-3.03, -2.13, 2.19], [-3.24, -1.42, 3.3], [-2.68, -0.21, 3.35], [-1.9, 0.33, 2.33], [-0.32, 1.85, -0.81], [-1.88, 1.77, -0.36], [-1.1, -0.47, -0.86], [0.95, 0.25, 1.26], [0.73, -1.35, 0.53], [1.12, -1.65, -1.94], [2.54, -1.0, -3.86], [3.79, 1.13, -3.81], [3.62, 2.61, -1.82], [2.19, 2.14, 0.35], [-2.14, -2.31, 0.25], [-3.5, -3.11, 2.16], [-2.86, 0.36, 4.25], [-1.47, 1.32, 2.42]],
 "relaxed_positions": [[-0.94, 1.52, -0.08], [-0.81, 0.07, 0.05], [0.66, -0.27, 0.35], [1.56, 0.11, -0.79], [1.67, -0.71, -1.92], [2.46, -0.35, -3.0], [3.17, 0.85, -2.97], [3.07, 1.68, -1.85], [2.28, 1.31, -0.77], [-1.68, -0.42, 1.18], [-2.27, -1.69, 1.12], [-3.03, -2.13, 2.19], [-3.24, -1.42, 3.3], [-2.68, -0.21, 3.35], [-1.9, 0.33, 2.33], [-0.32, 1.85, -0.81], [-1.88, 1.77, -0.36], [-1.1, -0.47, -0.86], [0.95, 0.25, 1.26], [0.73, -1.35, 0.53], [1.12, -1.65, -1.94], [2.54, -1.0, -3.86], [3.79, 1.13, -3.81], [3.62, 2.61, -1.82], [2.21, 1.95, 0.09], [-2.14, -2.31, 0.25], [-3.5, -3.11, 2.16], [-2.86, 0.36, 4.25], [-1.47, 1.32, 2.42]],
 "forces": [[-0.01, 0.0, -0.02], [-0.02, 0.03, -0.04], [-0.01, -0.03, 0.04], [-0.07, 0.22, 0.38], [0.06, 0.06, -0.04], [0.0, -0.01, -0.04], [-0.06, -0.07, 0.05], [0.04, 0.29, 0.24], [-0.22, 2.37, 3.19], [-0.02, -0.01, 0.01], [0.01, 0.02, 0.01], [0.0, -0.01, -0.02], [0.01, 0.02, 0.02], [-0.02, -0.03, -0.02], [0.01, -0.02, -0.01], [0.0, 0.0, 0.02], [0.01, -0.01, 0.01], [0.0, 0.0, 0.02], [0.01, -0.01, -0.04], [-0.01, -0.01, -0.01], [-0.01, 0.01, 0.02], [0.0, 0.0, 0.0], [0.01, 0.02, 0.01], [0.0, -0.02, -0.01], [0.28, -2.82, -3.79], [0.0, 0.0, -0.01], [0.01, 0.01, 0.01], [0.0, 0.01, 0.01], [0.0, 0.01, 0.0]],
 "work": [[0.0], [0.0], [0.0], [0.0], [0.0], [0.0], [0.0], [0.0], [0.0], [0.0], [0.0], [0.0], [0.0], [0.0], [0.0], [0.0], [0.0], [0.0], [0.0], [0.0], [0.0], [0.0], [0.0], [0.0], [0.76], [0.0], [0.0], [0.0], [0.0]]}

Sum of the work: 0.76 eV. Energy above the relaxed shape: 1.04 eV